**Deprotonation enthalpies, computed (isolated molecules, 298.15 K, ±0.5 kcal/mol)**

C#Cc1ccnc(OC)c1:

| ion formed | atom | deprotonation enthalpy (kcal/mol) |
| --- | --- | --- |
| [C-]#Cc1ccnc(OC)c1 | C | 365.0 |

C#Cc1ccnc(S(C)(=O)=O)c1:

| ion formed | atom | deprotonation enthalpy (kcal/mol) |
| --- | --- | --- |
| [C-]#Cc1ccnc(S(C)(=O)=O)c1 | C | 355.8 |
| C#Cc1ccnc(S([CH2-])(=O)=O)c1 | C | 361.0 |

C#Cc1ccnc(S)c1:

| ion formed | atom | deprotonation enthalpy (kcal/mol) |
| --- | --- | --- |
| C#Cc1ccnc([S-])c1 | S | 336.2 |
| [C-]#Cc1ccnc(S)c1 | C | 361.5 |

C=Cc1cc(C(C)=O)ccn1:

| ion formed | atom | deprotonation enthalpy (kcal/mol) |
| --- | --- | --- |
| C=Cc1cc(C([CH2-])=O)ccn1 | C | 354.8 |